Distorted molecules, computed positions (Å) and forces (kcal/mol/Å, ±0.2). Atoms in the order of the SMILES, hydrogens last

## CC(=O)Cc1ccc(S)s1

Energy above the relaxed shape: 242.2 kcal/mol

| atom | x (Å) | y (Å) | z (Å) | Fx (kcal/mol/Å) | Fy (kcal/mol/Å) | Fz (kcal/mol/Å) |
| --- | --- | --- | --- | --- | --- | --- |
| C1 | -1.297 | 0.244 | 2.075 | -195.5 | 22.8 | -50.8 |
| C2 | -1.574 | -0.858 | 1.155 | -298.8 | 10.8 | 58.6 |
| O3 | -2.867 | -1.195 | 1.027 | 106.4 | 23.8 | 21.5 |
| C4 | -0.802 | -1.408 | 0.221 | 96.6 | -173.8 | 69.7 |
| C5 | 0.183 | -0.601 | -0.126 | -45.3 | 110.2 | -173.3 |
| C6 | 1.334 | -0.122 | -0.262 | -93.8 | -449.6 | 471.0 |
| C7 | 1.930 | 0.604 | -0.858 | 341.3 | 443.2 | -378.3 |
| C8 | 1.100 | 1.205 | -1.825 | -17.9 | 6.7 | -37.4 |
| S9 | 1.392 | 2.453 | -3.164 | -12.1 | 31.5 | 98.0 |
| S10 | -0.434 | 0.475 | -1.663 | -19.8 | 5.9 | 0.3 |
| H11 | -0.544 | 0.065 | 2.566 | 176.4 | -40.1 | 132.6 |
| H12 | -1.025 | 0.997 | 1.458 | 19.3 | 65.3 | -45.5 |
| H13 | -2.208 | 0.657 | 2.688 | 40.2 | -34.6 | -28.5 |
| H14 | -1.144 | -2.229 | -0.378 | -12.2 | 3.2 | -10.4 |
| H15 | -0.003 | -2.030 | 1.104 | -38.5 | 12.8 | -37.9 |
| H16 | 2.026 | -0.802 | 0.789 | -28.3 | 35.6 | -55.4 |
| H17 | 3.005 | 0.920 | -0.994 | -28.4 | -17.8 | 23.4 |
| H18 | 1.575 | 1.722 | -4.146 | 10.4 | -56.1 | -57.6 |

## C[S@](=O)c1ncccc1C(F)(F)F

Energy above the relaxed shape: 25.2 kcal/mol

| atom | x (Å) | y (Å) | z (Å) | Fx (kcal/mol/Å) | Fy (kcal/mol/Å) | Fz (kcal/mol/Å) |
| --- | --- | --- | --- | --- | --- | --- |
| C1 | 0.268 | -2.200 | -1.578 | -61.6 | -53.5 | -19.8 |
| S2 | 0.368 | -2.181 | 0.221 | 5.3 | 25.7 | -11.5 |
| O3 | -0.906 | -2.639 | 0.746 | -18.0 | -13.4 | 7.0 |
| C4 | 0.460 | -0.310 | 0.186 | 61.9 | -79.8 | 4.2 |
| N5 | 1.775 | -0.112 | -0.017 | 6.1 | 118.0 | -3.3 |
| C6 | 2.124 | 1.303 | 0.019 | -33.5 | -78.9 | 3.5 |
| C7 | 1.182 | 2.292 | 0.348 | 112.0 | 27.2 | -27.3 |
| C8 | -0.051 | 1.931 | 0.552 | -136.9 | 10.9 | 44.1 |
| C9 | -0.459 | 0.600 | 0.512 | -61.8 | 36.7 | 15.1 |
| C10 | -1.940 | 0.252 | 0.810 | 8.5 | -27.7 | -10.1 |
| F11 | -2.104 | -0.443 | 1.950 | 6.3 | 13.9 | -13.1 |
| F12 | -2.419 | -0.524 | -0.199 | 3.6 | 15.3 | 12.9 |
| F13 | -2.727 | 1.324 | 0.893 | 7.8 | 0.6 | -1.7 |
| H14 | 1.158 | -1.813 | -1.995 | 17.2 | 17.9 | -10.4 |
| H15 | 0.202 | -3.320 | -1.917 | 0.8 | 45.3 | 18.3 |
| H16 | -0.726 | -1.690 | -1.890 | 42.5 | -15.8 | 9.7 |
| H17 | 3.145 | 1.517 | -0.188 | 12.5 | 1.7 | -1.3 |
| H18 | 1.487 | 3.350 | 0.401 | -2.0 | -17.0 | -0.8 |
| H19 | -0.839 | 2.699 | 0.875 | 29.4 | -27.1 | -15.6 |

## O=CC/C=C/c1ccco1

Energy above the relaxed shape: 255.3 kcal/mol

| atom | x (Å) | y (Å) | z (Å) | Fx (kcal/mol/Å) | Fy (kcal/mol/Å) | Fz (kcal/mol/Å) |
| --- | --- | --- | --- | --- | --- | --- |
| O1 | -4.064 | -0.865 | -1.438 | -615.2 | 155.4 | -339.0 |
| C2 | -3.202 | -1.045 | -0.960 | 638.2 | -225.5 | 340.8 |
| C3 | -2.510 | -0.328 | 0.251 | -186.7 | -159.2 | 66.9 |
| C4 | -1.323 | 0.103 | 0.062 | 299.8 | 138.5 | -46.1 |
| C5 | -0.115 | -0.350 | 0.670 | -9.8 | 69.6 | -81.0 |
| C6 | 1.456 | 0.306 | 0.295 | -608.9 | 24.5 | -179.2 |
| C7 | 2.411 | 0.026 | 0.827 | 397.5 | -158.4 | 238.9 |
| C8 | 3.274 | 0.807 | 0.095 | 214.7 | 43.4 | 0.6 |
| C9 | 2.639 | 1.532 | -0.835 | 33.2 | -219.3 | 218.4 |
| O10 | 1.436 | 1.167 | -0.775 | -134.2 | -38.2 | 35.5 |
| H11 | -2.567 | -2.172 | -1.168 | -13.1 | 47.4 | 4.6 |
| H12 | -2.685 | -0.959 | 1.258 | 27.0 | -7.5 | -51.7 |
| H13 | -3.270 | 0.209 | 0.595 | -65.9 | 97.9 | 13.8 |
| H14 | -1.204 | 1.093 | -0.710 | -3.5 | -64.5 | 47.1 |
| H15 | -0.263 | -1.216 | 1.280 | 15.5 | -8.0 | 13.4 |
| H16 | 2.718 | -0.792 | 1.593 | -21.6 | 46.6 | -34.1 |
| H17 | 4.428 | 0.785 | 0.314 | -55.2 | 9.1 | -15.3 |
| H18 | 2.805 | 2.149 | -1.410 | 88.2 | 248.2 | -233.6 |

## CC#C[C@H](Cl)CCCc1ccccc1

Energy above the relaxed shape: 14.4 kcal/mol

| atom | x (Å) | y (Å) | z (Å) | Fx (kcal/mol/Å) | Fy (kcal/mol/Å) | Fz (kcal/mol/Å) |
| --- | --- | --- | --- | --- | --- | --- |
| C1 | 1.529 | 0.063 | 4.172 | 12.3 | 22.4 | -27.0 |
| C2 | 0.670 | 0.808 | 3.186 | 93.3 | -76.4 | 104.2 |
| C3 | -0.037 | 1.397 | 2.483 | -94.4 | 83.2 | -92.3 |
| C4 | -0.922 | 2.160 | 1.543 | 42.2 | 7.6 | 17.1 |
| Cl5 | -2.501 | 2.489 | 2.276 | -7.8 | 2.0 | 5.3 |
| C6 | -1.058 | 1.455 | 0.239 | -8.2 | -32.3 | -16.7 |
| C7 | -1.641 | 0.028 | 0.328 | -23.8 | 12.5 | -0.9 |
| C8 | -1.813 | -0.658 | -1.051 | 15.8 | 26.1 | -2.7 |
| C9 | -0.461 | -0.837 | -1.730 | -18.6 | -62.5 | 72.8 |
| C10 | -0.042 | -0.135 | -2.768 | -17.4 | 80.7 | -89.6 |
| C11 | 1.175 | -0.325 | -3.425 | 31.2 | -13.2 | 18.9 |
| C12 | 2.092 | -1.264 | -2.909 | -36.2 | 13.6 | -3.1 |
| C13 | 1.670 | -2.005 | -1.797 | 3.7 | 2.6 | -4.1 |
| C14 | 0.427 | -1.819 | -1.212 | -1.4 | -0.6 | -0.3 |
| H15 | 0.949 | -0.225 | 5.039 | -1.7 | -3.6 | 0.8 |
| H16 | 1.954 | -0.812 | 3.656 | -5.1 | 4.6 | 10.1 |
| H17 | 2.395 | 0.695 | 4.514 | -21.7 | -12.0 | -8.6 |
| H18 | -0.462 | 3.153 | 1.316 | -8.8 | -16.3 | 12.0 |
| H19 | -0.082 | 1.404 | -0.230 | 8.0 | 0.3 | 0.3 |
| H20 | -1.665 | 2.064 | -0.407 | -10.1 | 5.9 | -8.3 |
| H21 | -1.020 | -0.574 | 0.977 | 5.7 | -4.4 | 2.3 |
| H22 | -2.637 | 0.097 | 0.821 | 13.3 | -2.1 | -7.2 |
| H23 | -2.297 | -1.620 | -0.922 | -1.9 | -2.1 | -0.6 |
| H24 | -2.443 | -0.013 | -1.694 | 3.5 | -9.2 | 6.9 |
| H25 | -0.742 | 0.664 | -3.222 | 25.5 | -30.1 | 19.1 |
| H26 | 1.481 | 0.313 | -4.238 | -5.0 | 0.0 | -4.3 |
| H27 | 3.043 | -1.444 | -3.376 | 3.8 | 0.8 | -0.4 |
| H28 | 2.345 | -2.734 | -1.401 | 4.3 | -8.9 | 6.2 |
| H29 | 0.155 | -2.464 | -0.363 | -0.5 | 11.2 | -9.7 |

## O=C(O)C[N+](=O)[O-]

Energy above the relaxed shape: 5.0 kcal/mol

| atom | x (Å) | y (Å) | z (Å) | Fx (kcal/mol/Å) | Fy (kcal/mol/Å) | Fz (kcal/mol/Å) |
| --- | --- | --- | --- | --- | --- | --- |
| O1 | -1.145 | 0.358 | -1.272 | -23.6 | 3.5 | -39.8 |
| C2 | -0.779 | 0.572 | -0.181 | 44.5 | -18.5 | 56.8 |
| O3 | -1.299 | 1.376 | 0.757 | -32.3 | 19.3 | -25.5 |
| C4 | 0.443 | -0.107 | 0.471 | -56.5 | -56.5 | 8.9 |
| N5 | 1.042 | -1.046 | -0.504 | -12.8 | -27.1 | 11.8 |
| O6 | 0.657 | -2.219 | -0.509 | -0.3 | 19.5 | 4.1 |
| O7 | 1.890 | -0.593 | -1.224 | 19.6 | 12.3 | -19.2 |
| H8 | -2.065 | 1.824 | 0.315 | 17.3 | -8.9 | 15.9 |
| H9 | 1.151 | 0.595 | 0.727 | 35.0 | 32.7 | 13.5 |
| H10 | 0.114 | -0.740 | 1.359 | 9.0 | 23.7 | -26.6 |

## CC(=O)[C@H](C)Br

Energy above the relaxed shape: 5.4 kcal/mol

| atom | x (Å) | y (Å) | z (Å) | Fx (kcal/mol/Å) | Fy (kcal/mol/Å) | Fz (kcal/mol/Å) |
| --- | --- | --- | --- | --- | --- | --- |
| C1 | -1.093 | -0.947 | 1.378 | -2.7 | 2.1 | 2.0 |
| C2 | -0.303 | 0.162 | 0.739 | 7.2 | -15.5 | -2.8 |
| O3 | -0.071 | 1.206 | 1.303 | -0.4 | -3.3 | -9.4 |
| C4 | 0.275 | -0.170 | -0.667 | -37.4 | 125.8 | 11.2 |
| C5 | 1.247 | 0.944 | -1.109 | -1.0 | -22.6 | 1.4 |
| Br6 | -1.302 | -0.091 | -1.871 | 5.4 | -4.8 | 3.3 |
| H7 | -1.969 | -1.181 | 0.776 | 0.0 | -0.3 | 0.1 |
| H8 | -0.482 | -1.849 | 1.430 | 0.5 | 0.1 | -0.1 |
| H9 | -1.395 | -0.648 | 2.377 | -0.5 | -0.5 | 0.1 |
| H10 | 0.628 | -1.103 | -0.732 | 30.4 | -78.9 | -6.2 |
| H11 | 1.570 | 0.742 | -2.127 | 2.0 | 1.6 | -0.9 |
| H12 | 0.815 | 1.939 | -1.056 | -4.8 | -4.8 | 1.9 |
| H13 | 2.111 | 0.915 | -0.446 | 1.3 | 1.0 | -0.6 |

## C=CC[C@H](Cl)CCC(C)=O

Energy above the relaxed shape: 33.7 kcal/mol

| atom | x (Å) | y (Å) | z (Å) | Fx (kcal/mol/Å) | Fy (kcal/mol/Å) | Fz (kcal/mol/Å) |
| --- | --- | --- | --- | --- | --- | --- |
| C1 | 2.006 | -0.914 | -2.889 | -27.2 | 65.5 | -5.2 |
| C2 | 1.756 | 0.198 | -2.130 | -15.5 | -62.0 | -37.6 |
| C3 | 2.192 | 0.307 | -0.706 | -47.5 | 8.7 | -61.5 |
| C4 | 1.041 | 0.518 | 0.173 | -12.9 | 28.4 | 60.7 |
| Cl5 | 1.704 | 1.001 | 1.799 | 10.9 | 2.1 | 15.8 |
| C6 | 0.204 | -0.650 | 0.400 | -1.1 | -100.0 | -59.0 |
| C7 | -0.960 | -0.586 | 1.284 | -42.4 | 29.1 | -11.2 |
| C8 | -2.041 | 0.396 | 0.760 | 3.4 | -57.3 | 126.7 |
| C9 | -3.133 | 0.625 | 1.780 | -16.1 | 121.0 | -9.4 |
| O10 | -2.012 | 0.940 | -0.259 | 6.3 | 47.5 | -101.1 |
| H11 | 2.601 | -1.717 | -2.624 | 26.8 | -30.9 | 24.0 |
| H12 | 1.654 | -0.986 | -3.908 | -4.7 | 5.5 | -1.2 |
| H13 | 1.048 | 0.911 | -2.558 | 9.7 | 3.3 | 7.0 |
| H14 | 2.771 | -0.521 | -0.496 | 25.9 | -37.9 | 22.2 |
| H15 | 2.742 | 1.160 | -0.743 | 47.6 | 56.6 | 15.5 |
| H16 | 0.394 | 1.382 | 0.061 | 6.9 | 2.2 | -28.2 |
| H17 | -0.142 | -0.988 | -0.649 | 9.2 | 11.4 | 31.5 |
| H18 | 0.808 | -1.526 | 0.755 | -0.6 | 18.2 | -8.6 |
| H19 | -0.644 | -0.272 | 2.247 | 0.8 | 10.6 | 24.9 |
| H20 | -1.532 | -1.501 | 1.447 | 10.9 | -8.3 | -6.3 |
| H21 | -3.675 | -0.155 | 2.136 | -24.9 | -66.0 | 19.8 |
| H22 | -2.775 | 1.201 | 2.711 | -1.8 | -20.9 | -33.3 |
| H23 | -3.945 | 1.334 | 1.320 | 36.2 | -27.0 | 14.6 |

## O=C1[C@H]([SiH3])CC[C@H]1C1CCC1

Energy above the relaxed shape: 3.4 kcal/mol

| atom | x (Å) | y (Å) | z (Å) | Fx (kcal/mol/Å) | Fy (kcal/mol/Å) | Fz (kcal/mol/Å) |
| --- | --- | --- | --- | --- | --- | --- |
| O1 | -1.217 | 1.655 | 0.745 | 0.0 | 0.3 | 0.3 |
| C2 | -1.042 | 0.746 | -0.031 | -0.3 | 0.0 | -0.1 |
| C3 | -1.950 | 0.403 | -1.203 | -0.2 | -0.1 | -0.4 |
| Si4 | -3.731 | 0.161 | -0.660 | 0.2 | 0.0 | 0.4 |
| C5 | -1.292 | -0.824 | -1.858 | -0.8 | -1.0 | 0.9 |
| C6 | 0.187 | -0.718 | -1.459 | -36.2 | -54.3 | 45.5 |
| C7 | 0.140 | -0.215 | -0.017 | -0.3 | -1.8 | 1.1 |
| C8 | 1.411 | 0.395 | 0.519 | -0.2 | -0.6 | 0.2 |
| C9 | 1.531 | 0.704 | 2.028 | -0.6 | 0.7 | 0.3 |
| C10 | 3.007 | 0.257 | 1.953 | 0.6 | -0.1 | 0.8 |
| C11 | 2.657 | -0.510 | 0.659 | 0.4 | -0.1 | -0.7 |
| H12 | -1.923 | 1.265 | -1.877 | 0.0 | 0.0 | 0.2 |
| H13 | -4.521 | -0.320 | -1.811 | 0.0 | -0.1 | -0.2 |
| H14 | -3.759 | -0.872 | 0.396 | 0.1 | 0.0 | -0.1 |
| H15 | -4.313 | 1.413 | -0.151 | -0.1 | 0.1 | 0.1 |
| H16 | -1.441 | -0.849 | -2.935 | 0.1 | 0.0 | -0.1 |
| H17 | -1.710 | -1.748 | -1.450 | -0.2 | 0.1 | -0.2 |
| H18 | 0.725 | -1.658 | -1.565 | -0.8 | -1.3 | 1.0 |
| H19 | 0.645 | -0.032 | -2.033 | 38.4 | 57.5 | -48.2 |
| H20 | -0.160 | -1.049 | 0.633 | 0.1 | 0.4 | 0.1 |
| H21 | 1.662 | 1.287 | -0.060 | 0.2 | 0.4 | -0.2 |
| H22 | 1.303 | 1.714 | 2.357 | 0.1 | -0.4 | -0.1 |
| H23 | 0.934 | -0.001 | 2.609 | 0.2 | 0.2 | -0.2 |
| H24 | 3.665 | 1.100 | 1.744 | -0.2 | -0.1 | 0.0 |
| H25 | 3.414 | -0.312 | 2.786 | -0.2 | 0.3 | -0.4 |
| H26 | 3.382 | -0.518 | -0.153 | -0.1 | 0.0 | 0.2 |
| H27 | 2.359 | -1.536 | 0.881 | -0.1 | 0.1 | 0.0 |